Calculated enthalpies of isomers (gas phase, 298.15 K, ±0.2 kcal/mol)

**C6H8ClNO3**

| isomer | relative enthalpy (kcal/mol) |
| --- | --- |
| NC(=O)CC(=O)/C=C(/O)CCl | 7.3 |
| NC(=O)CC(=O)/C=C(\O)CCl | 0.0 |

**C10H16O2S**

| isomer | relative enthalpy (kcal/mol) |
| --- | --- |
| C=C[C@H](OC/C=C\C(=C)C)[S@](C)=O | 4.8 |
| C=C[C@H](OC/C=C\C(=C)C)[S@@](C)=O | 4.8 |
| C=C[C@H](OC/C=C/C(=C)C)[S@](C)=O | 0.8 |
| C=C[C@H](OC/C=C/C(=C)C)[S@@](C)=O | 0.0 |

**C2H4S2**

| isomer | relative enthalpy (kcal/mol) |
| --- | --- |
| S/C=C/S | 1.7 |
| S/C=C\S | 0.0 |